Bond dissociation enthalpies of CSCCCO[N+](=O)[O-] (calculated, isolated molecules, 298.15 K, some bonds left out, from a machine-learned potential, ±2 kJ/mol):

bond  radicals formed                bond dissociation enthalpy (kJ/mol)
C-H   CSC[CH]CO[N+](=O)[O-] + [H]    411.7
C-H   [CH2]SCCCO[N+](=O)[O-] + [H]   390.7
C-H   CS[CH]CCO[N+](=O)[O-] + [H]    388.8
C-C   [CH2]CSC + [CH2]O[N+](=O)[O-]  375.0
C-O   [CH2]CCSC + [O][N+](=O)[O-]    350.0
C-C   [CH2]SC + [CH2]CO[N+](=O)[O-]  346.4
C-S   [CH3] + O=[N+]([O-])OCCC[S]    307.5
C-S   C[S] + [CH2]CCO[N+](=O)[O-]    306.6
N-O   CSCCC[O] + O=[N+][O-]          171.1